# Vibrations (calculated, isolated molecules, harmonic)

## O=C(NC1CCC1)c1cccc2ccccc12, C15H15NO

Harmonic vibrations (cm^-1): 12, 38, 65, 66, 119, 174, 179, 186, 245, 253, 360, 372, 404, 432, 461, 474, 488, 519, 531, 573, 622, 661, 667, 742, 752, 769, 792, 797, 806, 822, 822, 884, 893, 922, 929, 936, 954, 978, 992, 994, 1004, 1024, 1046, 1064, 1086, 1139, 1161, 1163, 1183, 1194, 1200, 1222, 1236, 1246, 1253, 1260, 1271, 1283, 1296, 1307, 1370, 1391, 1408, 1429, 1472, 1482, 1493, 1496, 1517, 1542, 1555, 1626, 1635, 1669, 1727, 3049, 3061, 3078, 3110, 3125, 3132, 3145, 3175, 3177, 3183, 3189, 3203, 3204, 3228, 3634
Zero-point energy: 699 kJ/mol
Entropy at 298.15 K (vibrations below 60 cm^-1 counted as 60): 498.7 J/(mol K)
Rotational constants (GHz): 1.055, 0.250, 0.214

## O=C(NC1CCC1)c1ccnnc1, C9H11N3O

Harmonic vibrations (cm^-1): 17, 44, 58, 83, 156, 186, 246, 289, 363, 376, 418, 427, 478, 508, 638, 669, 708, 740, 773, 788, 796, 886, 891, 924, 931, 948, 956, 994, 1009, 1015, 1066, 1071, 1109, 1121, 1158, 1170, 1200, 1208, 1244, 1254, 1261, 1275, 1296, 1306, 1320, 1375, 1397, 1483, 1487, 1493, 1518, 1558, 1592, 1634, 1739, 3052, 3062, 3081, 3115, 3130, 3135, 3148, 3177, 3198, 3219, 3638
Zero-point energy: 512 kJ/mol
Entropy at 298.15 K (vibrations below 60 cm^-1 counted as 60): 448.4 J/(mol K)
Rotational constants (GHz): 2.385, 0.365, 0.332

## O=C(NC1CCC1)c1cnsc1, C8H10N2OS

Harmonic vibrations (cm^-1): 20, 43, 56, 83, 166, 184, 246, 281, 371, 425, 442, 480, 506, 606, 637, 676, 761, 764, 789, 803, 839, 846, 882, 900, 921, 931, 955, 977, 996, 1067, 1098, 1147, 1190, 1202, 1233, 1253, 1255, 1260, 1271, 1290, 1298, 1357, 1397, 1421, 1482, 1493, 1517, 1539, 1579, 1732, 3049, 3063, 3080, 3109, 3126, 3134, 3146, 3189, 3253, 3640
Zero-point energy: 457 kJ/mol
Entropy at 298.15 K (vibrations below 60 cm^-1 counted as 60): 444.1 J/(mol K)
Rotational constants (GHz): 2.694, 0.347, 0.321